## Calculated reaction enthalpies from bond strengths (isolated molecules, 298.15 K, bond dissociation enthalpies in kJ/mol, from a machine-learned potential, ±2 kJ/mol)

CC(O)(C#N)c1ccccc1 + ammonia (N) -> CC(O)(C#N)c1ccccc1N + hydrogen ([H][H])
Broken: C-H in CC(O)(C#N)c1ccccc1 474, N-H in ammonia (N) 449
Formed: C-N in CC(O)(C#N)c1ccccc1N 444, H-H in hydrogen ([H][H]) 435
ΔH = 923 - 879 = 44 kJ/mol

CC(O)(C#N)c1ccco1 + hydrogen fluoride (F) -> fluoromethane (CF) + N#CC(O)c1ccco1
Broken: C-C in CC(O)(C#N)c1ccco1 285, F-H in hydrogen fluoride (F) 570
Formed: C-F in fluoromethane (CF) 461, C-H in N#CC(O)c1ccco1 312
ΔH = 855 - 773 = 82 kJ/mol